# Calculated geometry (isolated molecules, Å, at the energy minimum)

13
C3H4FN3O2
F -2.024 -0.391 -0.532
C -1.238 -0.153 0.574
N 0.724 -1.135 -0.574
N 1.722 0.699 2.120
H -0.523 1.092 -1.574
H 1.036 1.483 -1.205
O 0.746 -2.116 0.143
C 0.159 0.192 0.075
H -1.214 -1.045 1.193
O 1.083 -1.066 -1.730
C 1.042 0.465 1.216
N 0.126 1.274 -0.821
H -1.638 0.701 1.115
SMILES: N#C[C@](N)(CF)[N+](=O)[O-]

16
C7H5F3O
C 0.344 -1.123 0.910
C -2.953 2.440 -2.092
H -0.773 0.420 -3.276
C -1.926 1.828 -2.235
F 1.085 -1.207 3.563
C 0.003 -0.338 -0.265
F 3.082 -0.630 2.992
C -0.677 1.085 -2.417
H -3.857 2.980 -1.961
C 1.982 -1.221 2.569
H 0.129 1.782 -2.646
H -0.456 -1.070 1.647
O 1.550 -0.577 1.478
C -0.308 0.302 -1.236
H 0.514 -2.164 0.639
F 2.260 -2.509 2.330
SMILES: C#CCC#CCOC(F)(F)F

18
C7H8O3
C 0.093 0.188 -0.404
H 0.774 1.176 -2.294
O 0.386 -0.845 -2.361
H 1.331 2.730 -0.262
C -0.700 -1.893 1.015
O -0.167 0.989 1.782
H -0.382 2.958 -0.602
H 0.235 -0.871 2.329
H -0.843 -2.952 0.809
C -0.028 -1.773 -1.444
H -0.131 -2.777 -1.810
C 0.452 0.331 -1.712
C 0.063 1.246 0.611
O 0.227 -1.802 2.075
C 0.331 2.659 0.165
H 0.254 3.322 1.020
C -0.228 -1.211 -0.231
H -1.666 -1.476 1.312
SMILES: CC(=O)c1cocc1CO

8
C3H4S
C -0.619 0.586 0.132
H 0.720 -2.737 -0.872
H -0.843 1.186 -0.746
C -0.108 -0.719 -0.257
C 0.334 -1.790 -0.587
H 1.550 1.494 0.397
S 0.506 1.504 1.231
H -1.540 0.476 0.703
SMILES: C#CCS